Computed vibrations of CC(C)(C)[C@@](N)(O)CCF, C7H16FNO (isolated molecules, harmonic):

Frequencies (harmonic, cm-1): 49, 65, 137, 217, 221, 250, 254, 266, 295, 322, 350, 363, 381, 403, 419, 445, 468, 504, 518, 578, 712, 828, 862, 895, 944, 953, 956, 958, 966, 1013, 1045, 1049, 1082, 1135, 1200, 1228, 1258, 1268, 1278, 1286, 1299, 1370, 1399, 1402, 1422, 1427, 1455, 1471, 1491, 1498, 1501, 1512, 1518, 1532, 1534, 1679, 3035, 3037, 3041, 3069, 3080, 3099, 3102, 3108, 3122, 3133, 3134, 3139, 3139, 3508, 3585, 3819
Zero-point energy: 610.6 kJ/mol
Entropy at 298.15 K (vibrations below 60 cm^-1 counted as 60): 437.5 J/(mol K)
Rotational constants (GHz): 2.197, 0.861, 0.841